## Geometry (calculated, isolated molecules, Å, at the energy minimum)

32
C12H16N4
N -0.3708 -2.2867 1.2125
H -1.1617 1.4790 0.2213
H -1.9277 -1.2667 -2.1582
C -1.1263 0.9047 -0.7083
C -1.3838 -2.8937 -0.8725
H 0.2094 -1.2196 3.5445
H -3.2725 0.8634 -1.0117
C -0.4454 -0.9994 0.8692
C 1.7919 2.2373 0.1409
C 2.1649 0.2284 -0.6534
C -1.0223 -0.5622 -0.3539
C -2.3819 1.2421 -1.5088
N 3.1191 0.4177 0.2298
N 1.3354 1.3006 -0.7588
H -0.7494 -4.2315 0.6813
H 1.3191 3.1975 0.2474
H 1.6857 -1.1610 2.5773
H 0.2035 0.7637 -2.4024
C 0.8197 -0.5854 2.9085
H -0.0402 2.4111 -1.8224
H 2.0149 -0.6630 -1.2393
C -1.4792 -1.5447 -1.2138
H 1.1572 0.2766 3.4787
H 0.3808 0.7640 1.4033
C 2.8917 1.6754 0.7332
C 0.0976 1.3765 -1.5068
H -1.7365 -3.6694 -1.5349
H -2.3452 0.8141 -2.5107
H -2.4797 2.3220 -1.6179
N 0.0314 -0.0960 1.7905
H 3.5352 2.1076 1.4791
C -0.8346 -3.2023 0.3562

Structure: CNc1ncccc1[C@H](C)Cn1ccnc1